Reaction energies, computed (isolated molecules, 298.15 K, ±3 kJ/mol)

reaction	reaction enthalpy (kJ/mol)	ΔG (kJ/mol)	log10 K
COC(=O)CC(=O)C(C)(C)C + ClCl → COC(=O)CC(=O)C(C)(C)CCl + Cl	-120	-116	20.3
COC(=O)CC(=O)C(C)(C)C + C → CC + COC(=O)CC(=O)C(C)C	18	12	-2.1
COC(=O)CC(=O)C(C)(C)C + C#N → COC(=O)CC(O)(C#N)C(C)(C)C	-61	-10	1.8
COC(=O)CC(=O)C(C)(C)C + O → COC(=O)CC(O)(O)C(C)(C)C	-38	15	-2.6